Effects of one substituent, computed (gas phase, 298.15 K, machine-learned potential, ±0.5 kcal/mol):

**Bond dissociation enthalpy**

| substituent | molecule | product | bond dissociation enthalpy (kcal/mol) |
| --- | --- | --- | --- |
| H | O=Cc1cc[nH]n1 | O=CC1=N[N]C=C1 + [H] | 111.6 |
| bromo | O=Cc1cc(Br)[nH]n1 | O=CC1=N[N]C(Br)=C1 + [H] | 106.3 |
| silyl | O=Cc1cc([SiH3])[nH]n1 | O=CC1=N[N]C([SiH3])=C1 + [H] | 111.1 |
| oxiranyl | O=Cc1cc(C2CO2)[nH]n1 | O=CC1=N[N]C(C2CO2)=C1 + [H] | 108.4 |
| 2-furyl | O=Cc1cc(-c2ccco2)[nH]n1 | O=CC1=N[N]C(c2ccco2)=C1 + [H] | 99.0 |
| cyclopropyl | O=Cc1cc(C2CC2)[nH]n1 | O=CC1=N[N]C(C2CC2)=C1 + [H] | 104.1 |
| hydroxy | O=Cc1cc(O)[nH]n1 | O=CC1=N[N]C(O)=C1 + [H] | 97.3 |
| trifluoromethyl | O=Cc1cc(C(F)(F)F)[nH]n1 | O=CC1=N[N]C(C(F)(F)F)=C1 + [H] | 111.6 |
| 4-aminophenyl | Nc1ccc(-c2cc(C=O)n[nH]2)cc1 | Nc1ccc(C2=CC(C=O)=N[N]2)cc1 + [H] | 97.8 |
| methoxy | COc1cc(C=O)n[nH]1 | COC1=CC(C=O)=N[N]1 + [H] | 97.6 |
| acetamido | CC(=O)Nc1cc(C=O)n[nH]1 | CC(=O)NC1=CC(C=O)=N[N]1 + [H] | 99.9 |

| substituent | molecule | product | bond dissociation enthalpy (kcal/mol) |
| --- | --- | --- | --- |
| 4-nitrophenyl | O=[N+]([O-])c1ccc(CSSCc2cccs2)cc1 | O=[N+]([O-])c1ccc([CH]SSCc2cccs2)cc1 + [H] | 86.1 |
| H | CSSCc1cccs1 | [CH2]SSCc1cccs1 + [H] | 96.2 |
| trimethylsilyl | C[Si](C)(C)CSSCc1cccs1 | C[Si](C)(C)[CH]SSCc1cccs1 + [H] | 91.4 |
| isopropyl | CC(C)CSSCc1cccs1 | CC(C)[CH]SSCc1cccs1 + [H] | 94.8 |
| hydroxymethyl | OCCSSCc1cccs1 | OC[CH]SSCc1cccs1 + [H] | 95.0 |
| 4-chlorophenyl | Clc1ccc(CSSCc2cccs2)cc1 | Clc1ccc([CH]SSCc2cccs2)cc1 + [H] | 84.7 |
| 2-hydroxyethyl | OCCCSSCc1cccs1 | OCC[CH]SSCc1cccs1 + [H] | 93.6 |
| phenoxy | c1ccc(OCSSCc2cccs2)cc1 | [CH](Oc1ccccc1)SSCc1cccs1 + [H] | 93.9 |

**Deprotonation enthalpy**

| substituent | molecule | product | deprotonation enthalpy (kcal/mol) |
| --- | --- | --- | --- |
| cyclobutyl | O=C(C[SiH3])C(=O)CC1CCC1 | O=C([CH-][SiH3])C(=O)CC1CCC1 | 342.9 |
| acetoxy | CC(=O)OCC(=O)C(=O)C[SiH3] | CC(=O)OCC(=O)C(=O)[CH-][SiH3] | 338.4 |
| H | CC(=O)C(=O)C[SiH3] | CC(=O)C(=O)[CH-][SiH3] | 343.6 |
| 4-nitrophenyl | O=C(C[SiH3])C(=O)Cc1ccc([N+](=O)[O-])cc1 | O=C([CH-][SiH3])C(=O)Cc1ccc([N+](=O)[O-])cc1 | 333.8 |
| chloromethyl | O=C(C[SiH3])C(=O)CCCl | O=C([CH-][SiH3])C(=O)CCCl | 338.2 |
| trifluoromethoxy | O=C(C[SiH3])C(=O)COC(F)(F)F | O=C([CH-][SiH3])C(=O)COC(F)(F)F | 333.5 |